**Calculated effects of one substituent (isolated molecules, 298.15 K, machine-learned potential, ±0.5 kcal/mol)**

Bond dissociation enthalpy

substituent	molecule	product	bond dissociation enthalpy (kcal/mol)
2-hydroxyethyl	O=CCSCCCO	O=C[CH]SCCCO + [H]	81.6
chloromethyl	O=CCSCCCl	O=C[CH]SCCCl + [H]	82.8
H	CSCC=O	CS[CH]C=O + [H]	83.0
methyl	CCSCC=O	CCS[CH]C=O + [H]	83.2
methoxycarbonyl	COC(=O)CSCC=O	COC(=O)CS[CH]C=O + [H]	83.2
tert-butyl	CC(C)(C)CSCC=O	CC(C)(C)CS[CH]C=O + [H]	83.3
isopropyl	CC(C)CSCC=O	CC(C)CS[CH]C=O + [H]	83.5
formyl	O=CCSCC=O	O=C[CH]SCC=O + [H]	83.6
4-cyanophenyl	N#Cc1ccc(CSCC=O)cc1	N#Cc1ccc(CS[CH]C=O)cc1 + [H]	84.6
methoxy	COCSCC=O	COCS[CH]C=O + [H]	85.2
fluoro	O=CCSCF	O=C[CH]SCF + [H]	85.8
methylsulfonyl	CS(=O)(=O)CSCC=O	CS(=O)(=O)CS[CH]C=O + [H]	85.9

Proton affinity

substituent	molecule	product	proton affinity (kcal/mol)
acetoxy	COCCN(C)C(=O)COC(C)=O	COCCN(C)C(=[OH+])COC(C)=O	223.5
formyl	COCCN(C)C(=O)CC=O	COCCN(C)C(=[OH+])CC=O	226.0
methyl	CCC(=O)N(C)CCOC	CCC(=[OH+])N(C)CCOC	227.2
H	COCCN(C)C(C)=O	COCCN(C)C(C)=[OH+]	227.2
propargyl	C#CCCC(=O)N(C)CCOC	C#CCCC(=[OH+])N(C)CCOC	228.5
trimethylsilyl	COCCN(C)C(=O)C[Si](C)(C)C	COCCN(C)C(=[OH+])C[Si](C)(C)C	232.1